**Bonds broken and formed, calculated (isolated molecules, 298.15 K, bond dissociation enthalpies in kJ/mol, from a machine-learned potential, ±1.8 kJ/mol)**

CC(CN)CF + water, O → NCC(CO)CF + hydrogen, [H][H]; broken C-H in CC(CN)CF 425.2, O-H in water, O 496.4; formed C-O in NCC(CO)CF 401.7, H-H in hydrogen, [H][H] 435.4; ΔH 921.6 - 837.1 = 84.5 kJ/mol

CC(CN)CS + methane, C → CC(C)(CN)CS + hydrogen, [H][H]; broken C-H in CC(CN)CS 399.5, C-H in methane, C 438.0; formed C-C in CC(C)(CN)CS 360.4, H-H in hydrogen, [H][H] 435.4; ΔH 837.5 - 795.8 = 41.7 kJ/mol

CC(CN)c1ccco1 + hydrogen, [H][H] → 2-ethylfuran, CCc1ccco1 + methylamine, CN; broken C-C in CC(CN)c1ccco1 282.2, H-H in hydrogen, [H][H] 435.4; formed C-H in 2-ethylfuran, CCc1ccco1 354.7, C-H in methylamine, CN 387.8; ΔH 717.6 - 742.5 = -24.9 kJ/mol

CC(CN)c1cccs1 + hydrogen sulfide, S → NS + 2-isopropylthiophene, CC(C)c1cccs1; broken N-C in CC(CN)c1cccs1 364.9, S-H in hydrogen sulfide, S 380.5; formed N-S in NS 278.6, C-H in 2-isopropylthiophene, CC(C)c1cccs1 426.4; ΔH 745.4 - 705.0 = 40.4 kJ/mol

CC([SiH3])CN + hydrogen fluoride, F → CC(F)[SiH3] + methylamine, CN; broken C-C in CC([SiH3])CN 325.6, F-H in hydrogen fluoride, F 570.3; formed C-F in CC(F)[SiH3] 442.9, C-H in methylamine, CN 387.8; ΔH 895.9 - 830.7 = 65.2 kJ/mol